# Conformers (computed, gas phase, atoms numbered as in the SMILES, hydrogens last, machine-learned potential, ±0.1 kcal/mol)

## C#C[C@@H]1NCCCN(C#C)[C@@H]2N[C@H]3NCC[C@@H]3C[C@@H]12

conformer  shape                    energy above the lowest (kcal/mol)
1          differs in other angles  0.00
2          differs in other angles  0.13
3          differs in other angles  1.02
4          differs in other angles  1.50
5          differs in other angles  2.89

## C#C[C@@H]1NCCCN(C#C)[C@H]2N[C@@H]3NCC[C@@H]3C[C@@H]12

conformer  shape                                                                           energy above the lowest (kcal/mol)
1          N8 on C11 axial; N14 on C13 equatorial; C16 on C17 axial; C3 on C19 equatorial  0.00
2          N8 on C11 equatorial; N14 on C13 axial; C16 on C17 equatorial; C3 on C19 axial  1.13
3          differs in other angles                                                         2.11
4          N8 on C11 equatorial; N14 on C13 axial; C16 on C17 equatorial; C3 on C19 axial  3.18
5          differs in other angles                                                         5.84

## C#C[C@@H]1NCCCO[C@]1(Cn1nc2ccccc2n1)S(C)(=O)=O

conformer  shape                                                                                       energy above the lowest (kcal/mol)
1          O8-C9-C10-N11 52°; C9-C10-N11-N12 80°; O8-C9-S20-C21 32°; hydrogen bond N4-H···O23 2.16 Å   0.00
2          O8-C9-C10-N11 -17°; C9-C10-N11-N12 90°; O8-C9-S20-C21 33°; hydrogen bond N4-H···O23 2.11 Å  1.32
3          O8-C9-C10-N11 56°; C9-C10-N11-N12 -98°; O8-C9-S20-C21 -38°                                  1.59
4          O8-C9-C10-N11 -166°; C9-C10-N11-N12 -73°; O8-C9-S20-C21 67°                                 3.61

## C#C[C@@H]1NCN[C@H]1/N=N/c1ccc2c(ccc3ccccc32)c1

conformer  shape                                   energy above the lowest (kcal/mol)
1          N6-C7-N8-N9 7°; N8-N9-C10-C11 4°        0.00
2          N6-C7-N8-N9 -130°; N8-N9-C10-C11 -1°    0.00
3          N6-C7-N8-N9 -127°; N8-N9-C10-C11 -171°  0.70
4          N6-C7-N8-N9 -117°; N8-N9-C10-C11 0°     0.90
5          N6-C7-N8-N9 -130°; N8-N9-C10-C11 -178°  2.44

## C#C[C@@H]1NCNc2cncnc21

conformer  shape                    energy above the lowest (kcal/mol)
1          differs in other angles  0.00
2          differs in other angles  0.71
3          differs in other angles  1.26
4          differs in other angles  1.72
5          differs in other angles  2.88

## C#C[C@@H]1NCc2[nH]ccc2S1

conformer  shape                    energy above the lowest (kcal/mol)
1          differs in other angles  0.00
2          differs in other angles  2.72
3          differs in other angles  3.32